Calculated electron affinities of radicals (isolated molecules, 298.15 K, machine-learned potential, ±0.5 kcal/mol):

{"radical": "C#CCC[C](C)C#N", "anion": "C#CCC[C-](C)C#N", "electron_affinity_kcal_per_mol": 32.7}
{"radical": "[CH2]C(=O)OCCCSC", "anion": "[CH2-]C(=O)OCCCSC", "electron_affinity_kcal_per_mol": 45.0}
{"radical": "CN(C)C1=N[N]C=N1", "anion": "CN(C)c1nc[n-]n1", "electron_affinity_kcal_per_mol": 55.9}
{"radical": "C#CC(O)C(C)[O]", "anion": "C#CC(O)C(C)[O-]", "electron_affinity_kcal_per_mol": 64.4}
{"radical": "C#CC([O])C(C)O", "anion": "C#CC([O-])C(C)O", "electron_affinity_kcal_per_mol": 64.8}
{"radical": "[C]#CCCC(C)C#N", "anion": "[C-]#CCCC(C)C#N", "electron_affinity_kcal_per_mol": 76.3}
{"radical": "[C]#CC(O)C(C)O", "anion": "[C-]#CC(O)C(C)O", "electron_affinity_kcal_per_mol": 81.5}
{"radical": "CSC1OC1CC([O])=O", "anion": "CSC1OC1CC(=O)[O-]", "electron_affinity_kcal_per_mol": 88.5}